Computed reaction energies (gas phase, 298.15 K, from a machine-learned potential, ±3 kJ/mol):

| reaction | type | ΔH (kJ/mol) | Gibbs energy of reaction (kJ/mol) |
| --- | --- | --- | --- |
| COC(=O)Oc1c[nH]nn1 + O ⇌ COC(=O)O + Oc1c[nH]nn1 | hydrolysis of the C(=O)-O bond | -14.9 | -20.0 |
| COC(=O)Oc1c[nH]nn1 + O ⇌ CO + O=C(O)Oc1c[nH]nn1 | hydrolysis of the C(=O)-O bond | 21.4 | 16.8 |
| C[N+](C)([O-])CCC#N + ClCl ⇌ C[N+](C)([O-])CC(Cl)C#N + Cl | chlorination of a saturated carbon | -93.1 | -90.8 |
| C[N+](C)([O-])CCC#N + C ⇌ CCC#N + C[N+](C)(C)[O-] | exchange of groups with methane | 15.6 | 9.0 |
| COC(=O)c1cc([N+](=O)[O-])on1 + ClCl ⇌ O=C(OCCl)c1cc([N+](=O)[O-])on1 + Cl | chlorination of a saturated carbon | -112.1 | -108.3 |
| OCc1ccc(OO)cc1 + ClCl ⇌ OCc1ccc(OO)cc1Cl + Cl | chlorination of the aromatic ring | -123.4 | -119.4 |
| OCc1ccc(OO)cc1 + O[N+](=O)[O-] ⇌ O=[N+]([O-])c1cc(OO)ccc1CO + O | nitration of the aromatic ring with nitric acid | -122.7 | -113.1 |
| COC(=O)c1ccnc(-c2ccccc2)n1 + O[N+](=O)[O-] ⇌ COC(=O)c1ccnc(-c2cccc([N+](=O)[O-])c2)n1 + O | nitration of the aromatic ring with nitric acid | -127.3 | -120.7 |
| COC(=O)c1ccnc(-c2ccccc2)n1 + ClCl ⇌ O=C(OCCl)c1ccnc(-c2ccccc2)n1 + Cl | chlorination of a saturated carbon | -115.3 | -111.4 |
| C=C(C)CC(=O)CC(O)OC + C ⇌ C=C(C)CC(C)=O + COC(C)O | exchange of groups with methane | 14.5 | 0.2 |
| C=C(C)CC(=O)CC(O)OC + Cl ⇌ COC(O)CC(=O)CC(C)(C)Cl | addition of hydrogen chloride to the C=C bond | -74.6 | -26.0 |
| NC(Br)C(=O)NCS + Cl ⇌ NC(Cl)C(=O)NCS + Br | exchange of bromine for chlorine | 14.2 | 12.8 |
| NC(Br)C(=O)NCS + N ⇌ NC(N)C(=O)NCS + Br | exchange of bromine for amino | 7.8 | 10.7 |